## Bond dissociation enthalpies of FC(F)(F)C1CO1 (calculated, gas phase, 298.15 K, machine-learned potential, ±1.8 kJ/mol)

bond: radicals formed; bond dissociation enthalpy (kJ/mol)
C-C: F[C](F)F + [CH]1CO1; 428
C-H: FC(F)(F)C1[CH]O1 + [H]; 440
C-H: FC(F)(F)[C]1CO1 + [H]; 442
C-F: [F] + F[C](F)C1CO1; 526